## Reaction enthalpies from bond strengths (calculated, isolated molecules, 298.15 K, bond dissociation enthalpies in kcal/mol, ±0.5 kcal/mol)

O=CC1CC(Cl)OC1=O + N (ammonia) -> NC(=O)C1CC(Cl)OC1=O + [H][H] (hydrogen): ΔH -9.3 kcal/mol
  broken: C-H in O=CC1CC(Cl)OC1=O 92.4, N-H in N (ammonia) 107.2
  formed: C-N in NC(=O)C1CC(Cl)OC1=O 104.8, H-H in [H][H] (hydrogen) 104.1

O=CC1CC(S)OC1=O + S (hydrogen sulfide) -> O=CS + O=C1CCC(S)O1: ΔH -1.2 kcal/mol
  broken: C-C in O=CC1CC(S)OC1=O 77.4, S-H in S (hydrogen sulfide) 90.9
  formed: C-S in O=CS 73.9, C-H in O=C1CCC(S)O1 95.6